**Tautomeric equilibria, computed (isolated molecules, 298.15 K, from a machine-learned potential, ±1.4 kJ/mol)**

tautomer A: tautomer B | ΔH (A to B) (kJ/mol) | ΔG (A to B) (kJ/mol) | B at equilibrium (%)
- CC=C(O)C1CS1: CCC(=O)C1CS1 | -31 | -33 | >99
- CCC(O)=C1CS1: CCC(=O)C1CS1 | -77 | -76 | >99
- c1[nH]nc2c1CCS2: c1n[nH]c2c1CCS2 | 7 | 7 | 5